**Geometry and vibrations of OCN[C@H]1NCCO1, C4H10N2O2, calculated (gas phase, Å, at the energy minimum)**

18
OCN[C@H]1NCCO1 C4H10N2O2
H -1.150 -0.726 -1.018
H -0.011 1.592 -2.351
C -0.227 0.718 0.062
H 0.549 -1.824 0.866
C -0.264 0.529 -2.340
C -0.107 -0.240 2.200
C 0.919 -0.881 1.283
O 0.880 -0.269 -2.571
H -0.943 0.321 -3.162
H 1.893 -1.044 1.737
O 1.067 0.099 0.263
N -0.934 0.262 -1.092
H 1.415 -0.220 -1.771
H -1.806 -0.078 1.041
H -0.669 -0.954 2.797
H -0.002 1.775 -0.081
H 0.377 0.472 2.868
N -0.987 0.467 1.270

Frequencies (harmonic, cm-1): 56, 92, 151, 248, 314, 380, 477, 515, 575, 633, 716, 748, 786, 905, 923, 961, 983, 1014, 1053, 1070, 1135, 1152, 1179, 1188, 1243, 1255, 1295, 1331, 1371, 1378, 1384, 1406, 1455, 1472, 1509, 1515, 1527, 1528, 3008, 3035, 3061, 3078, 3124, 3127, 3130, 3516, 3560, 3766
Zero-point energy: 99.1 kcal/mol
Entropy at 298.15 K (vibrations below 60 cm^-1 counted as 60): 365.6 J/(mol K)
Rotational constants (GHz): 4.457, 1.441, 1.194